Geometry (computed, isolated molecules, Å, at the energy minimum)

27
C12H13NO
C -1.570 -0.489 0.933
C 2.362 2.102 -0.130
H 2.481 2.883 0.623
H 3.364 1.868 -0.498
H 1.576 -1.664 1.298
H 1.972 3.487 -1.757
N -4.490 -1.329 -2.822
C 1.512 2.618 -1.288
C -2.608 -0.484 0.013
O 0.804 -0.155 2.477
C 0.637 -1.370 1.776
H 0.400 -2.107 2.543
H 1.390 1.849 -2.051
C 1.373 0.871 1.781
H -1.602 0.166 1.792
C -0.473 -1.329 0.755
H 1.616 0.021 -0.130
H 1.486 1.735 2.421
H -1.421 -2.820 -2.148
H 0.431 -2.811 -0.508
C 1.762 0.885 0.506
C -0.425 -2.164 -0.358
C -2.554 -1.329 -1.098
C -1.458 -2.173 -1.284
C -3.625 -1.327 -2.052
H 0.519 2.900 -0.940
H -3.459 0.167 0.147
SMILES: CC/C=C/OCc1ccc(C#N)cc1

28
C9H18O
H 0.090 0.894 -2.930
H 3.213 2.169 -1.349
H -1.468 -2.114 3.190
H 1.093 3.468 -1.611
C 0.530 0.322 -0.285
H -0.722 -2.069 0.236
H -3.566 -3.232 2.398
H 0.956 -0.672 -0.361
C 2.678 1.457 -0.718
H 0.375 -1.701 1.579
C 1.127 0.944 -2.599
C 1.206 1.373 -1.131
H -3.428 -1.615 1.706
C -2.978 -2.605 1.729
C -0.516 0.541 0.516
C -0.672 -1.691 1.263
C 0.568 2.750 -0.980
O -1.162 -0.361 1.298
H -0.971 1.514 0.622
H -3.047 -3.029 0.726
H -1.094 -3.530 2.223
H 3.164 0.485 -0.817
H 0.624 3.104 0.049
H 2.769 1.778 0.319
H -0.479 2.739 -1.285
C -1.529 -2.530 2.183
H 1.660 1.653 -3.234
H 1.576 -0.041 -2.739
SMILES: CCCO/C=C/C(C)(C)C

28
C9H18O
O 0.828 0.445 0.808
H -0.461 1.379 -1.094
C 0.391 1.515 2.887
H -2.242 -1.139 -1.286
H 1.925 -1.411 -1.701
C -0.475 0.811 -2.023
H -1.243 0.167 3.331
C -1.085 1.145 2.877
H -1.205 -1.324 -3.555
C 1.605 -0.345 0.017
H -1.674 1.873 3.432
H -1.074 -2.306 -0.651
H 0.540 2.490 2.421
H 2.610 -0.526 0.386
H -1.458 0.924 -2.486
C -1.255 -1.246 -0.832
H 0.522 -1.034 -3.783
C -0.184 -0.669 -1.763
H -1.465 1.106 1.858
H 1.138 -0.489 2.620
H 0.270 1.237 -2.696
H 2.306 0.782 2.208
H -1.256 -0.729 0.126
C -0.224 -1.424 -3.090
C 1.189 -0.839 -1.150
C 1.249 0.501 2.167
H -0.027 -2.487 -2.939
H 0.755 1.591 3.913
SMILES: CCCO/C=C\C(C)(C)C

21
C7H12O2
C 2.636 -0.390 -2.653
H 1.756 -0.220 -3.272
H 0.455 -1.138 -1.480
C -1.885 -0.176 2.080
H 0.266 0.015 1.939
H 3.530 -0.172 -3.227
H -4.038 -0.122 1.864
C 0.500 -0.464 -0.636
H 2.641 -1.439 -2.357
O 3.513 1.313 -1.248
O -0.554 -0.647 0.169
H -1.844 -1.233 2.346
C 1.508 0.411 -0.481
H -0.640 1.230 1.014
C 2.617 0.510 -1.438
H -3.172 -0.448 0.363
C -0.625 0.183 1.329
C -3.148 0.125 1.288
H -1.882 0.388 3.015
H 1.563 1.088 0.357
H -3.199 1.184 1.030
SMILES: CCCO/C=C/C(C)=O